**Computed geometry and vibrations (isolated molecules, Å, at the energy minimum)**

OCCn1ccnn1, C4H7N3O:

Frequencies (harmonic, cm-1): 33, 160, 168, 297, 343, 499, 588, 641, 674, 714, 786, 875, 897, 946, 964, 1048, 1090, 1102, 1118, 1148, 1207, 1246, 1272, 1315, 1348, 1395, 1408, 1464, 1490, 1503, 1507, 1531, 3018, 3068, 3105, 3127, 3279, 3297, 3736
Zero-point energy: 3.311 eV
Entropy at 298.15 K (vibrations below 60 cm^-1 counted as 60): 349.6 J/(mol K)
Rotational constants (GHz): 5.247, 1.500, 1.218

15
OCCn1ccnn1
H 0.9028 -0.7580 2.2384
N 0.4103 -0.2226 0.2400
C -0.2036 1.0917 0.3708
C -1.4081 1.2355 -0.5433
O -1.0506 1.3568 -1.8974
H -0.5387 0.5686 -2.1187
C 0.9201 -1.0224 1.1978
C 1.3867 -2.1177 0.5147
N 1.1446 -1.9391 -0.8078
H 1.8649 -3.0045 0.8860
N 0.5564 -0.7860 -0.9689
H -2.0860 0.3922 -0.3788
H 0.5347 1.8551 0.1284
H -0.5006 1.1999 1.4124
H -1.9330 2.1505 -0.2737

C[Si](C)(C)CC(=O)C[C@@H](O)CCl, C8H17ClO2Si:

Frequencies (harmonic, cm-1): 20, 27, 43, 98, 106, 136, 147, 158, 162, 166, 193, 200, 217, 223, 236, 257, 346, 399, 405, 458, 537, 593, 600, 632, 679, 690, 703, 709, 723, 767, 789, 819, 849, 863, 875, 883, 907, 917, 1038, 1063, 1084, 1108, 1136, 1182, 1218, 1245, 1274, 1292, 1294, 1301, 1322, 1362, 1395, 1440, 1454, 1457, 1459, 1460, 1468, 1469, 1473, 1477, 1495, 1726, 3004, 3024, 3028, 3030, 3030, 3049, 3097, 3098, 3107, 3108, 3111, 3113, 3114, 3116, 3120, 3167, 3734
Zero-point energy: 6.526 eV
Entropy at 298.15 K (vibrations below 60 cm^-1 counted as 60): 539.6 J/(mol K)
Rotational constants (GHz): 1.027, 0.366, 0.303

29
C[Si](C)(C)CC(=O)C[C@@H](O)CCl
H -2.4015 -1.2873 0.7596
C -1.5611 -0.9229 -3.1485
H 2.3771 2.3788 3.3373
H 0.5026 1.1138 2.3222
C 0.7312 -0.9707 0.5486
H -0.7806 -0.4629 -3.7558
H 1.4096 0.9776 -0.0206
H -1.1186 1.4921 0.0344
C 1.5411 0.8180 2.1330
H -2.7029 -2.4494 -0.5273
H -3.5975 -0.9285 -0.4928
C 0.3730 -1.3416 -0.8472
H -0.4688 1.7533 -1.5839
Cl 1.8927 3.3773 1.2650
H 3.4571 1.8042 2.0512
C -2.6249 -1.3847 -0.3032
H -2.2101 1.7087 -1.3281
C 1.6383 0.2264 0.7365
C 2.4273 2.0338 2.3102
Si -1.3015 -0.5802 -1.3342
H 1.1313 -0.9988 -1.5531
H -1.5579 -1.9945 -3.3515
C -1.2636 1.2598 -1.0223
H 1.4315 -0.8838 2.9912
H 2.6645 -0.1106 0.5548
O 0.2888 -1.5804 1.5102
H -2.5206 -0.5245 -3.4819
H 0.2631 -2.4245 -0.9183
O 1.9803 -0.0985 3.1146